**Computed conformers (gas phase, atoms numbered as in the SMILES, hydrogens last, ±0.1 kcal/mol)**

**COC[C@H]1C[C@H]1c1ccncc1**

conformer,shape,relative energy (kcal/mol)
1,C1-O2-C3-C4 175°; O2-C3-C4-C5 -155°; C5-C6-C7-C8 144°,0.00
2,C1-O2-C3-C4 178°; O2-C3-C4-C5 83°; C5-C6-C7-C8 -25°,1.02
3,C1-O2-C3-C4 -163°; O2-C3-C4-C5 -16°; C5-C6-C7-C8 -32°,1.61
4,C1-O2-C3-C4 -74°; O2-C3-C4-C5 -155°; C5-C6-C7-C8 -46°,1.81
5,C1-O2-C3-C4 66°; O2-C3-C4-C5 70°; C5-C6-C7-C8 -22°,2.07

**C[C@H](C=O)CCC(F)(F)F**

conformer,shape,relative energy (kcal/mol)
1,C1-C2-C3-O4 -118°; C1-C2-C5-C6 -170°; C2-C5-C6-C7 176°; C5-C6-C7-F8 60°,0.00
2,C1-C2-C3-O4 -113°; C1-C2-C5-C6 -178°; C2-C5-C6-C7 61°; C5-C6-C7-F8 -71°,0.15
3,C1-C2-C3-O4 -132°; C1-C2-C5-C6 57°; C2-C5-C6-C7 179°; C5-C6-C7-F8 -60°,0.69
4,C1-C2-C3-O4 -1°; C1-C2-C5-C6 -64°; C2-C5-C6-C7 -176°; C5-C6-C7-F8 -179°,0.80
5,C1-C2-C3-O4 -122°; C1-C2-C5-C6 -57°; C2-C5-C6-C7 -64°; C5-C6-C7-F8 -51°,0.89

**C#CCC[C@](N)(C#N)c1ccc(OC)cc1**

conformer,shape,relative energy (kcal/mol)
1,C2-C3-C4-C5 -180°; C3-C4-C5-N6 -180°; C4-C5-N6-H22 -180°; C4-C5-C9-C10 108°; C11-C12-O13-C14 0°,0.00
2,C2-C3-C4-C5 179°; C3-C4-C5-N6 180°; C4-C5-N6-H22 -62°; C4-C5-C9-C10 -71°; C11-C12-O13-C14 1°,0.23
3,C2-C3-C4-C5 176°; C3-C4-C5-N6 -63°; C4-C5-N6-H22 -178°; C4-C5-C9-C10 82°; C11-C12-O13-C14 0°,0.84
4,C2-C3-C4-C5 176°; C3-C4-C5-N6 60°; C4-C5-N6-H22 -67°; C4-C5-C9-C10 96°; C11-C12-O13-C14 -1°,0.93
5,C2-C3-C4-C5 -66°; C3-C4-C5-N6 -167°; C4-C5-N6-H22 -177°; C4-C5-C9-C10 -77°; C11-C12-O13-C14 1°,1.87